Proton affinities of NCN1CCC(Cl)CC1=O, computed (isolated molecules, 298.15 K, ±0.02 eV):

ion formed,atom,proton affinity (eV)
[NH3+]CN1CCC(Cl)CC1=O,N,9.657
NCN1CCC(Cl)CC1=[OH+],O,9.529